# Enthalpies of isomers (calculated, gas phase, 298.15 K)

## C12H19NO2S (±3 kJ/mol)

isomer: relative enthalpy (kJ/mol)
- O/N=C/[C@H]1O[C@H]2CC[C@H]2S[C@H]2CCCC[C@@H]12: 239.2
- C#C[C@H]1C[C@@H]2CCC[C@@H]2C[C@H](S(N)(=O)=O)C1: 145.6
- O=C([C@H]1CCOCS1)[C@H]1CN[C@H]2CCC[C@H]21: 69.4
- CC(C)(C)CS(=O)(=O)NCc1ccccc1: 0.0

## C11H13ClN4O (±1.1 kJ/mol)

- CC(=O)[C@H]1CC[C@H](/N=N/c2ccncc2Cl)N1: 7.5
- CC(=O)[C@H]1CC[C@@H](/N=N/c2ccncc2Cl)N1: 0.0

## C9H14F2O2 (±1 kJ/mol)

- O[C@H]1OC[C@H]2C[C@H](C(F)F)CC[C@@H]21: 14.3
- O[C@H]1OC[C@H]2C[C@H](C(F)F)CC[C@H]21: 7.4
- O[C@H]1OC[C@H]2C[C@@H](C(F)F)CC[C@@H]21: 4.4
- O[C@H]1OC[C@@H]2C[C@H](C(F)F)CC[C@@H]21: 0.0

## C9H12O (±0.8 kJ/mol)

- C#C[C@H]1CC[C@@H]1CC(C)=O: 0.8
- C#C[C@H]1CC[C@H]1CC(C)=O: 0.0

## C11H14O3 (±3 kJ/mol)

- CCCOC(=O)COc1ccccc1: 41.7
- COCOC(=O)CCc1ccccc1: 35.8
- CCC(=O)OCc1ccc(OC)cc1: 33.8
- Cc1ccc(CC(=O)OCCO)cc1: 2.2
- O=C(CCO)OCCc1ccccc1: 1.4
- O=C(Cc1ccccc1)OCCCO: 0.0

## C7H8N2O3 (±2 kJ/mol)

- O=C(O)c1cncc(CCO)n1: 30.3
- CC(=O)NC(=O)CC(=O)CC#N: 0.0

## C9H13O2P (±2 kJ/mol)

- C=C/C=C(/C(=O)P(C)C)[C@H]1CO1: 338.2
- CC(=O)Cc1ccc(P(C)C)o1: 150.2
- CP(C)[C@@H]1C=C[C@H](C(=O)O)C=C1: 124.6
- CP(C)(=O)COc1ccccc1: 11.2
- COc1ccc(P(C)(C)=O)cc1: 0.0

## C13H23N3O3 (±1.2 kJ/mol)

- CC(=O)N[C@H]1CCCN[C@H](C(N)=O)[C@H]2C[C@H](O)C[C@H]21: 30.0
- CC(=O)N[C@H]1CCCN[C@H](C(N)=O)[C@H]2C[C@H](O)C[C@@H]21: 8.3
- CC(=O)N[C@H]1CCCN[C@H](C(N)=O)[C@H]2C[C@@H](O)C[C@H]21: 0.1
- CC(=O)N[C@H]1CCCN[C@H](C(N)=O)[C@H]2C[C@@H](O)C[C@@H]21: 0.0